Geometry and vibrations, calculated (gas phase, Å, at the energy minimum)

C#Cc1nnc(C(/C=N\c2cccnc2)=C/OC)o1, C13H10N4O2

29
C#Cc1nnc(C(/C=N\c2cccnc2)=C/OC)o1 C13H10N4O2
N 0.252 -1.227 -4.081
C -2.114 -3.871 -4.457
C -0.932 2.832 2.532
C 0.922 -0.531 -0.643
N 0.912 -0.496 -3.095
H -2.770 -4.597 -4.871
H -2.161 3.005 0.782
N 2.125 1.502 0.102
C -0.492 -2.077 -3.453
H -0.954 -0.301 2.700
N 0.252 2.527 3.078
C -0.191 2.262 0.329
H -0.485 -1.763 0.364
H 2.873 0.227 -1.266
C -1.193 2.725 1.173
H 0.389 -0.960 3.655
O 0.778 -0.793 1.678
C 1.039 1.929 0.885
H -0.346 2.171 -0.737
C -0.160 -1.046 2.725
H -0.576 -2.049 2.627
C 2.039 0.444 -0.605
H 2.171 1.868 2.705
C 1.213 2.104 2.260
C -1.367 -3.045 -3.997
C 0.512 -0.973 -1.957
O -0.382 -1.984 -2.098
C 0.341 -1.064 0.450
H -1.694 3.185 3.214

Harmonic vibrations (cm^-1): 21, 38, 55, 66, 82, 91, 102, 122, 139, 155, 195, 229, 250, 308, 351, 369, 400, 410, 421, 453, 478, 527, 555, 592, 629, 630, 648, 692, 696, 709, 724, 750, 809, 819, 902, 920, 937, 943, 957, 976, 987, 994, 1013, 1039, 1054, 1058, 1104, 1130, 1180, 1192, 1206, 1230, 1260, 1268, 1294, 1357, 1371, 1405, 1439, 1450, 1484, 1498, 1505, 1510, 1559, 1580, 1613, 1626, 1675, 1707, 2193, 3038, 3119, 3141, 3151, 3176, 3178, 3179, 3187, 3206, 3460
Zero-point energy: 5.763 eV
Entropy at 298.15 K (vibrations below 60 cm^-1 counted as 60): 557.1 J/(mol K)
Rotational constants (GHz): 0.837, 0.203, 0.195

C#Cc1nnc(C(/C=N\c2cccnc2)=C\OC)o1, C13H10N4O2

29
C#Cc1nnc(C(/C=N\c2cccnc2)=C\OC)o1 C13H10N4O2
H -1.874 0.345 5.192
H -1.161 -1.525 -1.576
C -1.120 0.876 1.630
C -1.071 -1.924 -0.575
H 1.213 -2.967 1.679
C 1.686 1.488 -1.762
H 2.516 1.270 -2.428
H 1.566 4.631 -2.383
C 1.129 0.497 -1.033
C 0.001 0.797 -0.154
O 0.098 0.498 1.165
C -1.413 0.686 3.000
N 1.381 -1.978 -0.737
C 0.246 -2.731 1.253
N -0.824 -2.973 2.006
H 1.747 3.374 -3.626
N -1.880 1.377 0.709
C 0.184 -2.177 -0.029
H 3.029 3.622 -2.407
O 1.280 2.752 -1.705
C -1.657 0.507 4.165
C -2.193 -2.182 0.202
C 1.956 3.642 -2.591
C -2.022 -2.694 1.481
C 1.732 -0.833 -1.178
H 2.651 -0.821 -1.762
H -2.878 -2.897 2.111
H -3.184 -1.983 -0.178
N -1.138 1.324 -0.467

Harmonic vibrations (cm^-1): 19, 43, 49, 55, 74, 85, 102, 118, 134, 160, 181, 226, 255, 305, 331, 338, 412, 432, 441, 490, 512, 537, 563, 588, 623, 636, 651, 677, 692, 704, 721, 732, 805, 810, 856, 914, 935, 956, 969, 987, 995, 1004, 1021, 1038, 1058, 1059, 1131, 1167, 1183, 1200, 1208, 1228, 1257, 1266, 1297, 1334, 1357, 1404, 1446, 1455, 1485, 1506, 1507, 1511, 1552, 1604, 1612, 1626, 1681, 1691, 2196, 3041, 3097, 3120, 3141, 3175, 3179, 3180, 3191, 3210, 3461
Zero-point energy: 5.765 eV
Entropy at 298.15 K (vibrations below 60 cm^-1 counted as 60): 558.2 J/(mol K)
Rotational constants (GHz): 0.626, 0.317, 0.246